A relaxed molecule, calculated positions (Å). Atoms in the order of the SMILES, hydrogens last

34
C14H19N
C -2.61 1.11 -1.31
N -1.48 1.92 -0.92
C -0.80 1.51 0.22
C -1.14 0.54 1.07
C -0.35 0.24 2.31
C 0.27 -1.14 2.31
C 0.21 -1.95 3.44
C 0.80 -3.22 3.44
C 1.45 -3.69 2.31
C 1.51 -2.89 1.17
C 0.92 -1.63 1.17
C -0.65 2.38 -2.01
C 0.09 1.30 -2.76
C 1.37 1.64 -3.46
C 1.39 0.79 -2.22
H -3.07 1.54 -2.19
H -3.35 1.10 -0.51
H -2.34 0.07 -1.53
H 0.08 2.11 0.43
H -2.00 -0.10 0.87
H 0.44 0.98 2.41
H -0.98 0.33 3.20
H -0.29 -1.59 4.33
H 0.74 -3.83 4.33
H 1.90 -4.67 2.31
H 2.01 -3.25 0.29
H 0.95 -1.01 0.28
H -1.28 2.94 -2.70
H 0.08 3.08 -1.60
H -0.54 0.57 -3.25
H 1.58 1.17 -4.41
H 1.72 2.66 -3.37
H 1.62 -0.26 -2.34
H 1.77 1.24 -1.31

Bonds of each atom but hydrogen, with their lengths:
C1: N2 1.44, H16 1.08, H17 1.09, H18 1.10
N2: C1 1.44, C3 1.39, C12 1.45
C3: N2 1.39, C4 1.33, H19 1.09
C4: C3 1.33, C5 1.50, H20 1.09
C5: C4 1.50, C6 1.51, H21 1.09, H22 1.09
C6: C5 1.51, C7 1.39, C11 1.40
C7: C6 1.39, C8 1.40, H23 1.08
C8: C7 1.40, C9 1.39, H24 1.08
C9: C8 1.39, C10 1.39, H25 1.08
C10: C9 1.39, C11 1.39, H26 1.07
C11: C6 1.40, C10 1.39, H27 1.09
C12: N2 1.45, C13 1.51, H28 1.09, H29 1.09
C13: C12 1.51, C14 1.50, C15 1.50, H30 1.08
C14: C13 1.50, C15 1.50, H31 1.08, H32 1.08
C15: C13 1.50, C14 1.50, H33 1.08, H34 1.08

Double bond: C3=C4
Aromatic bonds: C6:C7, C6:C11, C7:C8, C8:C9, C9:C10, C10:C11

SMILES: CN(/C=C/Cc1ccccc1)CC1CC1